Calculated positions (Å), relaxed molecules. Atoms in the order of the SMILES, hydrogens last

# CC(C)C[SiH2]CF

C1: at (-0.558, 0.859, -1.484)
C2: at (-0.804, -0.221, -0.437)
C3: at (-1.853, -1.209, -0.934)
C4: at (0.492, -0.954, -0.067)
Si5: at (1.814, 0.095, 0.736)
C6: at (1.033, 1.162, 2.085)
F7: at (0.276, 0.343, 2.939)
H8: at (-0.150, 0.417, -2.395)
H9: at (-1.486, 1.368, -1.745)
H10: at (0.150, 1.613, -1.139)
H11: at (-1.194, 0.255, 0.468)
H12: at (-2.063, -1.969, -0.184)
H13: at (-2.788, -0.702, -1.176)
H14: at (-1.501, -1.714, -1.835)
H15: at (0.263, -1.762, 0.635)
H16: at (0.908, -1.435, -0.959)
H17: at (2.851, -0.766, 1.341)
H18: at (2.474, 1.022, -0.211)
H19: at (0.358, 1.914, 1.671)
H20: at (1.775, 1.679, 2.694)

# CN(C)[C@@H]1O[C@H]1C(=O)O

C1: at (-1.927, -0.477, 1.100)
N2: at (-1.151, -0.073, -0.066)
C3: at (-1.370, 1.322, -0.411)
C4: at (0.176, -0.490, 0.026)
O5: at (1.149, 0.295, 0.805)
C6: at (1.304, 0.179, -0.618)
C7: at (2.482, -0.645, -1.057)
O8: at (2.796, -0.772, -2.206)
O9: at (3.133, -1.234, -0.046)
H10: at (-1.664, 0.101, 1.993)
H11: at (-2.985, -0.337, 0.890)
H12: at (-1.754, -1.532, 1.304)
H13: at (-0.941, 1.541, -1.384)
H14: at (-2.442, 1.491, -0.475)
H15: at (-0.952, 2.008, 0.333)
H16: at (0.272, -1.550, 0.228)
H17: at (1.154, 1.083, -1.190)
H18: at (2.721, -0.910, 0.772)

# C=C(CO/C=C/c1ccc([N+](=O)[O-])cc1)[N+](=O)[O-]

C1: at (-0.449, -1.114, 4.868)
C2: at (0.415, -0.333, 4.236)
C3: at (0.479, -0.045, 2.770)
O4: at (-0.574, -0.762, 2.158)
C5: at (-0.664, -0.649, 0.813)
C6: at (0.119, 0.078, 0.006)
C7: at (-0.065, 0.139, -1.446)
C8: at (0.463, 1.228, -2.149)
C9: at (0.300, 1.348, -3.521)
C10: at (-0.401, 0.359, -4.192)
N11: at (-0.583, 0.474, -5.641)
O12: at (-0.104, 1.453, -6.197)
O13: at (-1.206, -0.414, -6.206)
C14: at (-0.924, -0.745, -3.535)
C15: at (-0.747, -0.852, -2.166)
N16: at (1.455, 0.357, 5.010)
O17: at (1.515, 0.179, 6.213)
O18: at (2.207, 1.081, 4.365)
H19: at (-0.386, -1.239, 5.937)
H20: at (-1.213, -1.619, 4.301)
H21: at (1.443, -0.358, 2.363)
H22: at (0.372, 1.026, 2.587)
H23: at (-1.495, -1.233, 0.445)
H24: at (0.910, 0.693, 0.414)
H25: at (1.002, 1.995, -1.610)
H26: at (0.699, 2.185, -4.069)
H27: at (-1.446, -1.502, -4.098)
H28: at (-1.123, -1.729, -1.659)

C5=C6 E: O4 and C7 on opposite sides

# O=C(O)CSC(=O)CC1CCC1

O1: at (-2.597, -0.788, 0.525)
C2: at (-3.179, -0.287, -0.396)
O3: at (-4.201, -0.882, -1.040)
C4: at (-2.931, 1.085, -0.980)
S5: at (-1.363, 1.786, -0.481)
C6: at (-0.317, 0.625, -1.326)
O7: at (-0.766, -0.235, -2.044)
C8: at (1.144, 0.769, -0.994)
C9: at (1.534, -0.319, -0.004)
C10: at (0.982, -0.259, 1.438)
C11: at (2.344, -0.806, 1.919)
C12: at (2.957, -0.308, 0.591)
H13: at (-4.326, -1.740, -0.616)
H14: at (-2.989, 1.025, -2.063)
H15: at (-3.714, 1.758, -0.628)
H16: at (1.342, 1.752, -0.565)
H17: at (1.710, 0.663, -1.921)
H18: at (1.318, -1.295, -0.442)
H19: at (0.076, -0.815, 1.661)
H20: at (0.846, 0.778, 1.751)
H21: at (2.753, -0.411, 2.846)
H22: at (2.338, -1.894, 1.966)
H23: at (3.323, 0.715, 0.691)
H24: at (3.718, -0.916, 0.107)